# Reaction enthalpies from bond strengths, computed (gas phase, 298.15 K, bond dissociation enthalpies in kJ/mol, from a machine-learned potential, ±2 kJ/mol)

COC(=O)c1ccc(S(C)(=O)=O)o1 + [H][H] → CO + CS(=O)(=O)c1ccc(C=O)o1
Broken: O-C in COC(=O)c1ccc(S(C)(=O)=O)o1 421.4, H-H in [H][H] 435.4
Formed: O-H in CO 438.1, C-H in CS(=O)(=O)c1ccc(C=O)o1 384.2
ΔH = 856.8 - 822.3 = 34.5 kJ/mol

CSc1cnccc1[N+](=O)[O-] + Cl → CSc1cncc(Cl)c1[N+](=O)[O-] + [H][H]
Broken: C-H in CSc1cnccc1[N+](=O)[O-] 482.2, Cl-H in Cl 431.1
Formed: C-Cl in CSc1cncc(Cl)c1[N+](=O)[O-] 399.3, H-H in [H][H] 435.4
ΔH = 913.3 - 834.7 = 78.6 kJ/mol

CC(C)NC(=O)O + ClCl → O=C(O)NCl + CC(C)Cl
Broken: N-C in CC(C)NC(=O)O 406.7, Cl-Cl in ClCl 242.0
Formed: N-Cl in O=C(O)NCl 263.7, C-Cl in CC(C)Cl 356.8
ΔH = 648.7 - 620.5 = 28.2 kJ/mol